# Bond dissociation enthalpies, computed (isolated molecules, 298.15 K, some bonds left out, ±0.5 kcal/mol)

## COCOC(=O)C(O)C=O

bond,radicals formed,bond dissociation enthalpy (kcal/mol)
O-H,COCOC(=O)C([O])C=O + [H] (hydrogen atom),110.9
C-H,CO[CH]OC(=O)C(O)C=O + [H] (hydrogen atom),99.9
C-H,[CH2]OCOC(=O)C(O)C=O + [H] (hydrogen atom),98.5
C-O,COC[O] + O=[C]C(O)C=O,97.0
C-O,[CH2]OC + [O]C(=O)C(O)C=O,92.3
C-H,COCOC(=O)C(O)[C]=O + [H] (hydrogen atom),90.5
C-O,C[O] (methoxy radical) + [CH2]OC(=O)C(O)C=O,90.4
C-O,COCOC(=O)[CH]C=O + [OH] (hydroxyl radical),86.0
C-O,[CH3] (methyl radical) + [O]COC(=O)C(O)C=O,84.3
C-H,COCOC(=O)[C](O)C=O + [H] (hydrogen atom),76.6
C-C,COCO[C]=O + O=C[CH]O,69.5
C-C,COCOC(=O)[CH]O + [CH]=O (formyl radical),66.5

## COCOC(=O)C(O)CN

bond,radicals formed,bond dissociation enthalpy (kcal/mol)
O-H,COCOC(=O)C([O])CN + [H] (hydrogen atom),110.5
N-H,COCOC(=O)C(O)C[NH] + [H] (hydrogen atom),101.8
C-H,CO[CH]OC(=O)C(O)CN + [H] (hydrogen atom),99.1
C-O,COC[O] + NCC(O)[C]=O,97.8
C-H,[CH2]OCOC(=O)C(O)CN + [H] (hydrogen atom),97.4
C-H,COCOC(=O)C(O)[CH]N + [H] (hydrogen atom),92.8
C-O,COCOC(=O)[CH]CN + [OH] (hydroxyl radical),92.5
C-O,[CH2]OC + NCC(O)C([O])=O,90.0
C-O,C[O] (methoxy radical) + [CH2]OC(=O)C(O)CN,89.1
C-N,[CH2]C(O)C(=O)OCOC + [NH2] (amino radical),87.9
C-C,COCO[C]=O + NC[CH]O,87.1
C-H,COCOC(=O)[C](O)CN + [H] (hydrogen atom),84.7
C-O,[CH3] (methyl radical) + NCC(O)C(=O)OC[O],82.5
C-C,COCOC(=O)[CH]O + [CH2]N,69.9

## COCOC(=O)C(O)Cc1ccccc1

bond,radicals formed,bond dissociation enthalpy (kcal/mol)
C-H,COCOC(=O)C(O)Cc1cc[c]cc1 + [H] (hydrogen atom),112.8
C-H,COCOC(=O)C(O)Cc1[c]cccc1 + [H] (hydrogen atom),112.8
C-H,COCOC(=O)C(O)Cc1c[c]ccc1 + [H] (hydrogen atom),112.6
O-H,COCOC(=O)C([O])Cc1ccccc1 + [H] (hydrogen atom),108.5
C-C,[CH2]C(O)C(=O)OCOC + [c]1ccccc1 (phenyl radical),104.2
C-O,COC[O] + O=[C]C(O)Cc1ccccc1,98.4
C-H,[CH2]OCOC(=O)C(O)Cc1ccccc1 + [H] (hydrogen atom),98.2
C-H,CO[CH]OC(=O)C(O)Cc1ccccc1 + [H] (hydrogen atom),98.1
C-H,COCOC(=O)C(O)[CH]c1ccccc1 + [H] (hydrogen atom),94.7
C-O,[CH2]OC + [O]C(=O)C(O)Cc1ccccc1,91.5
C-O,COCOC(=O)[CH]Cc1ccccc1 + [OH] (hydroxyl radical),90.7
C-C,COCO[C]=O + O[CH]Cc1ccccc1,89.1
C-O,C[O] (methoxy radical) + [CH2]OC(=O)C(O)Cc1ccccc1,89.1
C-H,COCOC(=O)[C](O)Cc1ccccc1 + [H] (hydrogen atom),83.3
C-O,[CH3] (methyl radical) + [O]COC(=O)C(O)Cc1ccccc1,82.7
C-C,COCOC(=O)[CH]O + [CH2]c1ccccc1 (benzyl radical),64.3

## COCOC(=O)C(O)F

bond,radicals formed,bond dissociation enthalpy (kcal/mol)
O-H,COCOC(=O)C([O])F + [H] (hydrogen atom),109.0
C-F,COCOC(=O)[CH]O + [F] (fluorine atom),102.4
C-O,COC[O] + O=[C]C(O)F,98.9
C-H,CO[CH]OC(=O)C(O)F + [H] (hydrogen atom),98.8
C-H,[CH2]OCOC(=O)C(O)F + [H] (hydrogen atom),98.4
C-O,COCOC(=O)[CH]F + [OH] (hydroxyl radical),98.1
C-H,COCOC(=O)[C](O)F + [H] (hydrogen atom),91.9
C-O,C[O] (methoxy radical) + [CH2]OC(=O)C(O)F,89.9
C-C,COCO[C]=O + O[CH]F,89.4
C-O,[CH3] (methyl radical) + [O]COC(=O)C(O)F,83.7